Bonds broken and formed (computed, gas phase, 298.15 K, bond dissociation enthalpies in kJ/mol, from a machine-learned potential, ±2 kJ/mol)

CC#CC[SiH2]C(=O)OC + [H][H] -> COC(=O)[SiH2]C + C#CC: ΔH -34 kJ/mol
  broken: C-C in CC#CC[SiH2]C(=O)OC 514, H-H in [H][H] 435
  formed: C-H in COC(=O)[SiH2]C 425, C-H in C#CC 558